# Bond strengths, computed (gas phase, 298.15 K, some bonds left out, machine-learned potential, ±2 kJ/mol)

## COC(=O)C=S

bond	radicals formed	bond dissociation enthalpy (kJ/mol)
C-H	[CH2]OC(=O)C=S + [H]	414.4
C-H	COC(=O)[C]=S + [H]	373.8
C-C	CO[C]=O + [CH]=S	344.2
C-O	C[O] + O=[C]C=S	322.3

## CC(=O)NC1CCCC1OC(C)=O

bond	radicals formed	bond dissociation enthalpy (kJ/mol)
N-H	CC(=O)[N]C1CCCC1OC(C)=O + [H]	448.8
C-O	CC(=O)NC1CCCC1[O] + C[C]=O	420.4
C-H	[CH2]C(=O)OC1CCCC1NC(C)=O + [H]	412.1
C-H	[CH2]C(=O)NC1CCCC1OC(C)=O + [H]	411.9
C-H	CC(=O)NC1[CH]CCC1OC(C)=O + [H]	411.5
C-H	CC(=O)NC1CCC[C]1OC(C)=O + [H]	410.4
C-H	CC(=O)NC1CC[CH]C1OC(C)=O + [H]	405.5
C-N	C[C]=O + CC(=O)OC1CCCC1[NH]	404.8
C-H	CC(=O)NC1C[CH]CC1OC(C)=O + [H]	403.1
C-N	CC([NH])=O + CC(=O)OC1[CH]CCC1	400.2
C-C	CC(=O)NC1CCCC1O[C]=O + [CH3]	393.8
C-O	CC(=O)NC1[CH]CCC1 + CC([O])=O	373.5
C-H	CC(=O)N[C]1CCCC1OC(C)=O + [H]	371.0
C-C	[CH3] + CC(=O)OC1CCCC1N[C]=O	371.0

## CC(C)CC(C)CCN

bond	radicals formed	bond dissociation enthalpy (kJ/mol)
C-H	[CH2]C(C)CC(C)CCN + [H]	425.8
C-H	[CH2]C(CCN)CC(C)C + [H]	423.2
C-H	CC(C)CC(C)[CH]CN + [H]	415.8
N-H	CC(C)CC(C)CC[NH] + [H]	414.7
C-H	CC(C)[CH]C(C)CCN + [H]	410.8
C-H	C[C](C)CC(C)CCN + [H]	402.6
C-H	C[C](CCN)CC(C)C + [H]	400.9
C-H	CC(C)CC(C)C[CH]N + [H]	384.5
C-C	[CH3] + C[CH]CC(C)CCN	366.7
C-C	CC(C)C[CH]CCN + [CH3]	365.0
C-C	C[CH]C + [CH2]C(C)CCN	363.9
C-C	C[CH]CC(C)C + [CH2]CN	362.5
C-C	[CH2]C(C)C + C[CH]CCN	361.4
C-N	[CH2]CC(C)CC(C)C + [NH2]	354.5
C-C	[CH2]C(C)CC(C)C + [CH2]N	341.0

## CC(C)c1nccc2nonc12

bond	radicals formed	bond dissociation enthalpy (kJ/mol)
C-H	CC(C)c1nc[c]c2nonc12 + [H]	484.4
C-H	CC(C)c1n[c]cc2nonc12 + [H]	459.8
C-H	[CH2]C(C)c1nccc2nonc12 + [H]	427.8
C-C	C[CH]C + [c]1nccc2nonc12	415.1
C-H	C[C](C)c1nccc2nonc12 + [H]	339.5
C-C	[CH3] + C[CH]c1nccc2nonc12	308.1

## N#CC1CN(C2CC2)CCO1

bond	radicals formed	bond dissociation enthalpy (kJ/mol)
C-C	[C]#N + [CH]1CN(C2CC2)CCO1	480.3
C-H	N#CC1CN(C2[CH]C2)CCO1 + [H]	459.0
C-H	N#CC1CN([C]2CC2)CCO1 + [H]	417.3
C-H	N#CC1CN(C2CC2)C[CH]O1 + [H]	410.3
C-H	N#CC1CN(C2CC2)[CH]CO1 + [H]	390.4
C-N	N#CC1C[N]CCO1 + [CH]1CC1	388.3
C-H	N#CC1[CH]N(C2CC2)CCO1 + [H]	386.8
C-H	N#C[C]1CN(C2CC2)CCO1 + [H]	370.5

## ONc1ccccc1F

bond	radicals formed	bond dissociation enthalpy (kJ/mol)
C-F	ONc1[c]cccc1 + [F]	527.9
C-H	ONc1ccc[c]c1F + [H]	481.7
C-H	ONc1[c]cccc1F + [H]	478.9
C-H	ONc1cc[c]cc1F + [H]	476.1
C-H	ONc1c[c]ccc1F + [H]	474.3
C-N	[NH]O + Fc1[c]cccc1	359.0
N-H	O[N]c1ccccc1F + [H]	317.8
O-H	[O]Nc1ccccc1F + [H]	301.5
N-O	[OH] + [NH]c1ccccc1F	205.8

## COc1cccc(C(=O)NCSC)c1

bond	radicals formed	bond dissociation enthalpy (kJ/mol)
C-H	COc1[c]ccc(C(=O)NCSC)c1 + [H]	480.8
C-H	COc1c[c]cc(C(=O)NCSC)c1 + [H]	472.2
C-H	COc1cc[c]c(C(=O)NCSC)c1 + [H]	467.7
C-H	COc1[c]c(C(=O)NCSC)ccc1 + [H]	467.5
N-H	COc1cccc(C(=O)[N]CSC)c1 + [H]	441.9
C-O	C[O] + CSCNC(=O)c1c[c]ccc1	429.6
C-C	COc1c[c]ccc1 + CSCN[C]=O	426.3
C-H	[CH2]Oc1cccc(C(=O)NCSC)c1 + [H]	411.3
C-N	COc1cccc([C]=O)c1 + CSC[NH]	404.6
C-H	[CH2]SCNC(=O)c1cccc(OC)c1 + [H]	395.4
C-H	COc1cccc(C(=O)N[CH]SC)c1 + [H]	381.1
C-N	COc1cccc(C([NH])=O)c1 + [CH2]SC	368.1
C-S	COc1cccc(C(=O)NC[S])c1 + [CH3]	314.5
C-S	[CH2]NC(=O)c1cccc(OC)c1 + C[S]	281.2
C-O	[CH3] + CSCNC(=O)c1cccc([O])c1	277.8